Electron affinities of radicals, computed (isolated molecules, 298.15 K, ±0.6 kcal/mol):

| radical | anion | electron affinity (kcal/mol) |
| --- | --- | --- |
| O=C(O)[C]1CC(Cc2ccccc2)C(=O)O1 | O=C(O)[C-]1CC(Cc2ccccc2)C(=O)O1 | 43.0 |
| O=C1OC(C(=O)O)C[C]1Cc1ccccc1 | O=C1OC(C(=O)O)C[C-]1Cc1ccccc1 | 56.6 |
| [C]#CC=CCc1ccc([N+](=O)[O-])cc1 | [C-]#CC=CCc1ccc([N+](=O)[O-])cc1 | 81.8 |
| CC(C)c1cc(C([O])(F)c2cncnc2)cc(C=O)c1Cl | CC(C)c1cc(C([O-])(F)c2cncnc2)cc(C=O)c1Cl | 89.0 |
| [O]C(=O)C1CC(Cc2ccccc2)C(=O)O1 | O=C1OC(C(=O)[O-])CC1Cc1ccccc1 | 94.7 |